Proton affinities of C1CC(C2CC2)CN1 (calculated, isolated molecules, 298.15 K, ±0.5 kcal/mol):

{"ion_formed": "C1CC(C2CC2)C[NH2+]1", "atom": "N", "proton_affinity_kcal_per_mol": 229.2}